**Reaction enthalpies from bond strengths (calculated, isolated molecules, 298.15 K, bond dissociation enthalpies in kJ/mol, from a machine-learned potential, ±2 kJ/mol)**

C=CC=CC(=O)C=O + hydrogen peroxide, OO → formic acid, O=CO + C=CC=CC(=O)O
Broken: C-C in C=CC=CC(=O)C=O 302.9, O-O in hydrogen peroxide, OO 209.5
Formed: C-O in formic acid, O=CO 456.8, C-O in C=CC=CC(=O)O 454.7
ΔH = 512.4 - 911.5 = -399.1 kJ/mol

C=CC=CC(=O)CC#N + hydrogen, [H][H] → ethylene, C=C + C=CC(=O)CC#N
Broken: C-C in C=CC=CC(=O)CC#N 490.4, H-H in hydrogen, [H][H] 435.4
Formed: C-H in ethylene, C=C 462.1, C-H in C=CC(=O)CC#N 463.4
ΔH = 925.8 - 925.5 = 0.3 kJ/mol

C=CC=CC(=O)CC(=O)O + hydrogen sulfide, S → C=CC=CC(=O)S + acetic acid, CC(=O)O
Broken: C-C in C=CC=CC(=O)CC(=O)O 327.4, S-H in hydrogen sulfide, S 380.5
Formed: C-S in C=CC=CC(=O)S 309.2, C-H in acetic acid, CC(=O)O 412.6
ΔH = 707.9 - 721.8 = -13.9 kJ/mol

C=CC=CC(=O)COC + hydrogen peroxide, OO → C=CC=CC(=O)O + COCO
Broken: C-C in C=CC=CC(=O)COC 327.7, O-O in hydrogen peroxide, OO 209.5
Formed: C-O in C=CC=CC(=O)O 454.7, C-O in COCO 408.7
ΔH = 537.2 - 863.4 = -326.2 kJ/mol

C=CC=CC(=O)Cl + water, O → vinyl alcohol, C=CO + C=CC(=O)Cl
Broken: C-C in C=CC=CC(=O)Cl 494.5, O-H in water, O 496.4
Formed: C-O in vinyl alcohol, C=CO 458.8, C-H in C=CC(=O)Cl 469.0
ΔH = 990.9 - 927.8 = 63.1 kJ/mol